## Bonds broken and formed (computed, isolated molecules, 298.15 K, bond dissociation enthalpies in kJ/mol, machine-learned potential, ±1.9 kJ/mol)

CN=C(C)COC + hydrogen chloride (Cl) -> chloromethane (CCl) + COCC(C)=N; broken C-N in CN=C(C)COC 301.5, Cl-H in hydrogen chloride (Cl) 431.1; formed C-Cl in chloromethane (CCl) 349.7, N-H in COCC(C)=N 382.7; ΔH 732.6 - 732.4 = 0.2 kJ/mol